Calculated forces (eV/Å, ±0.009) and positions (Å), distorted molecules. Atoms in the order of the SMILES, hydrogens last

# COc1ccc([SiH2]OCNC(C)=O)cc1

Energy above the relaxed shape: 1.047 eV

atom Fx Fy Fz x y z
C1 0.433 -0.665 -0.164 1.743 -4.033 0.287
O2 1.065 -8.516 -1.558 0.442 -3.548 0.563
C3 -1.632 13.894 2.530 0.333 -2.378 0.774
C4 1.197 -1.913 -0.525 -0.973 -1.775 1.102
C5 0.511 -0.233 -0.123 -1.198 -0.436 1.363
C6 -0.095 0.188 0.041 -0.155 0.508 1.325
Si7 0.031 -0.151 -0.006 -0.467 2.302 1.678
O8 -0.028 0.055 -0.026 -1.582 2.972 0.666
C9 0.014 -0.014 0.049 -1.363 3.290 -0.691
N10 -0.034 -0.028 -0.047 -1.258 2.132 -1.530
C11 0.036 0.039 0.053 -0.047 1.536 -1.767
C12 -0.009 -0.023 -0.016 -0.119 0.180 -2.413
O13 -0.036 -0.013 -0.036 1.005 2.065 -1.455
C14 -0.342 -0.468 -0.009 1.121 0.038 1.016
C15 -0.782 -2.545 -0.269 1.372 -1.309 0.759
H16 -0.143 0.070 -0.010 2.419 -3.844 1.123
H17 -0.130 0.056 0.060 2.150 -3.580 -0.619
H18 0.013 0.013 -0.005 1.637 -5.103 0.142
H19 -0.341 0.101 0.072 -1.774 -2.500 1.133
H20 -0.003 -0.074 -0.011 -2.205 -0.116 1.602
H21 0.010 0.020 0.007 0.817 3.026 1.594
H22 -0.008 0.024 0.000 -1.082 2.458 3.007
H23 -0.007 0.006 -0.010 -2.214 3.883 -1.011
H24 0.002 0.003 -0.004 -0.441 3.857 -0.813
H25 0.027 0.011 0.012 -2.086 1.579 -1.670
H26 -0.001 0.008 -0.004 -0.991 0.073 -3.055
H27 0.003 0.006 0.023 -0.174 -0.567 -1.620
H28 0.007 0.003 -0.005 0.788 0.012 -2.985
H29 0.034 -0.074 -0.018 1.944 0.738 0.947
H30 0.207 0.220 -0.002 2.375 -1.627 0.521

Bond to hydrogen, length, relaxed length, force on H away from its neighbour:
C1–H16 1.092 1.092 -0.084
C1–H17 1.092 1.092 -0.075
C1–H18 1.085 1.085 -0.013
C4–H19 1.081 1.081 0.187
C5–H20 1.083 1.083 -0.021
Si7–H21 1.476 1.476 0.018
Si7–H22 1.473 1.473 0.006
C9–H23 1.085 1.085 0.012
C9–H24 1.089 1.089 0.004
N10–H25 1.005 1.005 -0.030
C12–H26 1.088 1.088 0.002
C12–H27 1.091 1.091 0.012
C12–H28 1.085 1.085 0.008
C14–H29 1.083 1.083 -0.021
C15–H30 1.079 1.079 0.128

# O[C@H]1C[C@H]1c1ccccc1

Energy above the relaxed shape: 1.382 eV

atom Fx Fy Fz x y z
O1 -0.042 -0.010 -0.015 1.006 1.462 1.839
C2 0.053 0.011 0.013 1.023 0.104 2.159
C3 -0.030 0.058 -0.053 -0.298 -0.538 2.434
C4 0.318 0.057 -0.294 0.454 -0.886 1.175
C5 -4.116 -0.532 2.256 0.009 -0.398 -0.160
C6 11.153 -1.645 2.805 0.759 -0.080 -1.180
C7 -2.614 1.529 -3.938 0.593 0.349 -2.392
C8 -0.494 0.311 -0.833 -0.753 0.526 -2.693
C9 -0.062 0.012 -0.039 -1.716 0.241 -1.731
C10 -0.880 -0.157 0.533 -1.336 -0.215 -0.474
H11 0.039 -0.008 0.004 1.280 1.560 0.923
H12 -0.012 0.003 -0.015 1.880 -0.204 2.744
H13 0.003 -0.027 -0.015 -0.369 -1.281 3.213
H14 -0.006 0.005 0.007 -1.148 0.119 2.331
H15 0.015 0.011 -0.029 0.944 -1.851 1.163
H16 -3.244 0.473 -0.684 2.016 -0.258 -0.903
H17 0.150 -0.135 0.357 1.349 0.568 -3.132
H18 -0.131 0.018 -0.029 -1.049 0.881 -3.670
H19 0.023 0.004 0.009 -2.764 0.371 -1.961
H20 -0.122 0.021 -0.042 -2.089 -0.437 0.270

Bond to hydrogen, length, relaxed length, force on H away from its neighbour:
O1–H11 0.961 0.961 0.006
C2–H12 1.082 1.082 -0.018
C3–H13 1.079 1.079 0.008
C3–H14 1.079 1.079 0.007
C4–H15 1.082 1.082 -0.003
C6–H16 1.299 1.082 -3.349
C7–H17 1.080 1.080 -0.167
C8–H18 1.081 1.081 0.068
C9–H19 1.081 1.081 -0.024
C10–H20 1.082 1.082 0.052